Calculated conformers of COC(=O)c1c(B(O)O)cc2ccc(C(C)C)c(C#N)c2c1C (isolated molecules, atoms numbered as in the SMILES, hydrogens last, ±0.1 kcal/mol):

conformer,shape,ΔE (kcal/mol)
1,C1-O2-C3-O4 1°; O2-C3-C5-C6 -119°; C5-C6-B7-O8 -24°; C6-B7-O8-H27 1°; C6-B7-O9-H28 176°; hydrogen bond O8-H···O4 1.82 Å,0.00
2,C1-O2-C3-O4 1°; O2-C3-C5-C6 -112°; C5-C6-B7-O8 -36°; C6-B7-O8-H27 3°; C6-B7-O9-H28 -8°; hydrogen bond O8-H···O4 1.92 Å,3.25
3,C1-O2-C3-O4 3°; O2-C3-C5-C6 104°; C5-C6-B7-O8 -19°; C6-B7-O8-H27 178°; C6-B7-O9-H28 177°,5.70
4,C1-O2-C3-O4 -4°; O2-C3-C5-C6 -86°; C5-C6-B7-O8 0°; C6-B7-O8-H27 -178°; C6-B7-O9-H28 -180°,5.85
5,C1-O2-C3-O4 2°; O2-C3-C5-C6 108°; C5-C6-B7-O8 161°; C6-B7-O8-H27 177°; C6-B7-O9-H28 178°,7.57